Bond strengths (computed, isolated molecules, 298.15 K, some bonds left out, ±2 kJ/mol)

**CN(C)CC=C=CC(C)(C)C**

bond  radicals formed                                 bond dissociation enthalpy (kJ/mol)
C-N   methyl radical ([CH3]) + C[N]CC=C=CC(C)(C)C     333.6
C-N   C[N]C + [CH2]C=C=CC(C)(C)C                      281.6
C-C   [CH2]N(C)C + [CH]=C=CC(C)(C)C                   302.4
C-C   [CH]=C=CCN(C)C + tert-butyl radical (C[C](C)C)  325.0
C-C   C[C](C)C=C=CCN(C)C + methyl radical ([CH3])     314.4
C-H   [CH2]N(C)CC=C=CC(C)(C)C + hydrogen atom ([H])   386.5
C-H   CN(C)[CH]C=C=CC(C)(C)C + hydrogen atom ([H])    344.1
C-H   CN(C)C[C]=C=CC(C)(C)C + hydrogen atom ([H])     373.8
C-H   CN(C)CC=C=[C]C(C)(C)C + hydrogen atom ([H])     372.1
C-H   [CH2]C(C)(C)C=C=CCN(C)C + hydrogen atom ([H])   428.0

**O=C(O)N(F)c1ccco1**

bond  radicals formed                             bond dissociation enthalpy (kJ/mol)
C-O   O=[C]N(F)c1ccco1 + hydroxyl radical ([OH])  455.5
C-N   O=[C]O + F[N]c1ccco1                        263.3
F-N   O=C(O)[N]c1ccco1 + fluorine atom ([F])      177.5
C-N   O=C(O)[N]F + [c]1ccco1                      414.1
C-H   O=C(O)N(F)c1[c]cco1 + hydrogen atom ([H])   506.8
C-H   O=C(O)N(F)c1c[c]co1 + hydrogen atom ([H])   503.9
C-H   O=C(O)N(F)c1cc[c]o1 + hydrogen atom ([H])   502.4

**COCCC=S**

bond  radicals formed                     bond dissociation enthalpy (kJ/mol)
C-O   methyl radical ([CH3]) + [O]CCC=S   352.6
C-O   methoxy radical (C[O]) + [CH2]CC=S  360.0
C-C   [CH2]OC + [CH2]C=S                  280.2
C-C   [CH2]COC + [CH]=S                   358.1
C-H   [CH2]OCCC=S + hydrogen atom ([H])   404.3
C-H   CO[CH]CC=S + hydrogen atom ([H])    393.8
C-H   COC[CH]C=S + hydrogen atom ([H])    333.1
C-H   COCC[C]=S + hydrogen atom ([H])     384.7

**c1ccc(C2CCN=N2)cc1**

bond  radicals formed                              bond dissociation enthalpy (kJ/mol)
C-C   phenyl radical ([c]1ccccc1) + [CH]1CCN=N1    370.7
C-H   [c]1ccc(C2CCN=N2)cc1 + hydrogen atom ([H])   472.4
C-H   [c]1cccc(C2CCN=N2)c1 + hydrogen atom ([H])   471.3
C-H   [c]1ccccc1C1CCN=N1 + hydrogen atom ([H])     471.6
C-H   c1ccc([C]2CCN=N2)cc1 + hydrogen atom ([H])   318.5
C-H   [CH]1CN=NC1c1ccccc1 + hydrogen atom ([H])    412.9
C-H   [CH]1CC(c2ccccc2)N=N1 + hydrogen atom ([H])  360.9

**CC(=O)NC1CCCC1[N+](=O)[O-]**

bond  radicals formed                                       bond dissociation enthalpy (kJ/mol)
C-C   methyl radical ([CH3]) + O=[C]NC1CCCC1[N+](=O)[O-]    374.1
C-N   acetyl radical (C[C]=O) + [NH]C1CCCC1[N+](=O)[O-]     405.6
C-N   CC([NH])=O + O=[N+]([O-])C1[CH]CCC1                   391.6
C-H   [CH2]C(=O)NC1CCCC1[N+](=O)[O-] + hydrogen atom ([H])  412.1
N-H   CC(=O)[N]C1CCCC1[N+](=O)[O-] + hydrogen atom ([H])    451.9
C-H   CC(=O)N[C]1CCCC1[N+](=O)[O-] + hydrogen atom ([H])    374.7
C-H   CC(=O)NC1[CH]CCC1[N+](=O)[O-] + hydrogen atom ([H])   406.5
C-H   CC(=O)NC1C[CH]CC1[N+](=O)[O-] + hydrogen atom ([H])   404.9
C-H   CC(=O)NC1CC[CH]C1[N+](=O)[O-] + hydrogen atom ([H])   404.8
C-H   CC(=O)NC1CCC[C]1[N+](=O)[O-] + hydrogen atom ([H])    392.4
C-N   CC(=O)NC1[CH]CCC1 + O=[N+][O-]                        254.5

**COC(C)(CC(=O)O)OC**

bond  radicals formed                              bond dissociation enthalpy (kJ/mol)
C-O   methyl radical ([CH3]) + COC(C)([O])CC(=O)O  351.8
C-O   methoxy radical (C[O]) + CO[C](C)CC(=O)O     372.6
C-C   CO[C](CC(=O)O)OC + methyl radical ([CH3])    370.6
C-C   CO[C](C)OC + [CH2]C(=O)O                     346.7
C-C   [CH2]C(C)(OC)OC + O=[C]O                     389.2
C-O   COC(C)(C[C]=O)OC + hydroxyl radical ([OH])   456.6
C-H   [CH2]OC(C)(CC(=O)O)OC + hydrogen atom ([H])  404.4
C-H   [CH2]C(CC(=O)O)(OC)OC + hydrogen atom ([H])  433.0
C-H   COC(C)([CH]C(=O)O)OC + hydrogen atom ([H])   407.8
O-H   COC(C)(CC([O])=O)OC + hydrogen atom ([H])    456.1